Isomers (computed, gas phase, 298.15 K)

C12H13F3N4O3S (±1 kcal/mol):

isomer: enthalpy above the lowest of these (kcal/mol)
O[C@H](Cc1nnns1)[C@@H]1Cc2ocnc2C[C@@H](OC(F)(F)F)C1: 0.0
CSc1c(N(C)N)cc(OC(F)(F)F)c2noc(NC(C)=O)c12: 28.1

C9H11N7OS (±0.8 kcal/mol):

C/C=C(\NC(=O)c1n[nH]c(NN)n1)c1ccns1: 0.0
CSc1cnc(NC(=O)c2nnncc2CN)[nH]1: 3.4
C[C@H](NN)c1nccnc1C(=O)Nc1nncs1: 5.3

C16H26N2O3S (±0.3 kcal/mol):

O=C(COC(=O)[C@H]1CCC[C@H]2CCN[C@H]21)N[C@@H]1CCCCS1: 0.0
O=C(COC(=O)[C@H]1CCC[C@H]2CCN[C@@H]21)N[C@@H]1CCCCS1: 1.0
O=C(COC(=O)[C@H]1CCC[C@H]2CCN[C@@H]21)N[C@H]1CCCCS1: 1.5
O=C(COC(=O)[C@H]1CCC[C@H]2CCN[C@H]21)N[C@H]1CCCCS1: 2.6

C13H17NO (±0.2 kcal/mol):

CN(/C=C/C1CC1)COc1ccccc1: 0.0
CN(/C=C\C1CC1)COc1ccccc1: 2.8

C10H19FN4O2 (±0.3 kcal/mol):

CO[C@H](C)C[C@](O)(n1nnc(F)n1)C(C)(C)C: 0.0
CO[C@H](C)C[C@@](O)(n1nnc(F)n1)C(C)(C)C: 2.3

C10H9N5O3S3 (±0.9 kcal/mol):

O=S(=O)(Nc1cnsn1)c1ccc(CCO)c2snnc12: 0.0
CC(=O)CSc1nnc(CSc2cnc([N+](=O)[O-])nc2)s1: 61.9